Geometry (computed, gas phase, Å, at the energy minimum)

**CCCC(=O)C[N+](=O)[O-], C5H9NO3**

Rotational constants (GHz): 2.409, 0.964, 0.782

18
C5H9NO3
H 1.6982 2.0551 1.6397
O 1.6161 -0.5468 1.5012
H 2.5974 1.5771 0.1638
H -2.6405 -1.2970 -0.5157
H -0.8338 -1.7522 1.1700
O 1.0192 2.6076 -1.3653
C -0.5906 -1.5954 0.1192
H -0.9505 0.5430 0.1587
C 1.0510 0.2117 0.7528
C 1.6261 1.6286 0.6451
H -2.0926 -2.9670 -0.6254
C -0.1440 -0.1581 -0.0792
C -1.7874 -1.9310 -0.7578
N 0.7747 2.5308 -0.1705
O -0.1405 3.1014 0.4041
H -1.5534 -1.7830 -1.8123
H 0.1082 0.0373 -1.1266
H 0.2426 -2.2622 -0.1020

**CCCC(=O)Cc1ccc(C(F)(F)F)cc1, C12H13F3O**

Rotational constants (GHz): 1.040, 0.245, 0.230

29
C12H13F3O
C -0.7121 1.0554 -2.4797
C 1.2100 0.3503 -0.5878
C 0.4870 1.5377 -0.4536
F -2.7627 2.0968 -2.9671
C -0.0003 -0.1273 -2.6273
H -0.1948 -0.7745 -3.4696
H -2.3367 -0.7392 3.2403
C 0.9551 -0.4759 -1.6790
H 1.5075 -1.3996 -1.7910
C -0.3511 -1.5658 2.9669
H 2.7296 -0.9495 0.1757
H 0.6699 2.1771 0.4001
H -0.6667 -2.5904 3.1666
H -1.0294 2.8085 -1.2822
C -1.7176 1.4651 -3.5132
C 1.4728 -0.2596 1.7827
C 2.2111 -0.0374 0.4726
O 1.4408 0.6007 2.6340
H 1.5427 -2.3112 2.2094
C -1.5413 -0.7406 2.4970
H -1.9499 -1.1427 1.5689
H -1.2503 0.2938 2.3177
H 0.3939 -1.8987 0.9568
F -2.1948 0.4183 -4.1940
C 0.7668 -1.5880 1.9369
H 2.9380 0.7580 0.6268
H 0.0375 -1.1588 3.9000
F -1.1869 2.3057 -4.4140
C -0.4682 1.8921 -1.3939

**CCCC(=O)Cc1ccc(Cl)cc1, C11H13ClO**

Rotational constants (GHz): 1.300, 0.347, 0.321

26
C11H13ClO
C 0.7009 1.5244 2.3845
C 0.3179 -0.1582 -2.2205
Cl 1.2352 -4.0320 -2.4628
H -0.9609 1.9847 -1.4509
H 1.6025 2.0847 2.6350
H 1.2756 -0.2108 3.5504
C -1.1615 -1.3440 -0.7499
H 0.0624 -0.5434 2.3185
H 0.6643 0.7683 -2.6596
H 0.2353 2.9696 0.8333
O -1.9365 1.1044 1.4406
C 0.9613 0.0321 2.5368
H -0.8941 -3.4786 -0.6722
H -0.0794 1.8378 3.0772
C -1.3736 1.1577 -0.8723
C -0.5621 -2.5452 -1.1019
H 1.7461 -0.2966 1.8540
C 0.9277 -1.3538 -2.5859
H 0.9952 1.5103 0.2362
H 1.7381 -1.3693 -3.2992
C -0.7310 -0.1377 -1.3051
H -2.4523 1.1223 -1.0134
C -1.0990 1.3675 0.6063
H -1.9685 -1.3393 -0.0287
C 0.4808 -2.5384 -2.0200
C 0.2756 1.8838 0.9696

**CN(C)CC(=O)CC(F)(F)F, C6H10F3NO**

Rotational constants (GHz): 1.666, 0.704, 0.598

21
C6H10F3NO
C 0.0799 1.5719 -1.0825
H 0.5562 2.5270 -1.2855
F -1.3980 0.0497 -2.1319
C 0.7281 -0.7535 -0.1184
H -1.6525 -1.6394 2.0355
C 0.3486 0.0464 2.0929
H -0.4117 0.2228 2.8509
O 2.3242 0.7980 -0.9750
H -0.6279 1.6548 -0.2603
C 1.1632 0.5582 -0.7431
C -0.9000 -1.8149 1.2690
H 0.8015 1.0034 1.8329
H -1.3909 -2.2311 0.3916
H 1.6324 -1.2661 0.2374
H 0.2848 -1.3567 -0.9137
F 0.0783 1.0066 -3.3708
H -0.1807 -2.5529 1.6532
C -0.7101 1.1862 -2.3063
F -1.5943 2.1380 -2.6197
H 1.1334 -0.5924 2.5236
N -0.2646 -0.5558 0.9202